**Acidities, calculated (gas phase, 298.15 K, ±0.4 kcal/mol)**

O=C(O)C1(F)CO1:

ion formed: atom; deprotonation enthalpy (kcal/mol)
O=C([O-])C1(F)CO1: O; 331.6

CP(C)COB(O)O:

CP(C)COB([O-])O: O; 353.0

CC(=O)ONCO:

[CH2-]C(=O)ONCO: C; 358.2
CC(=O)O[N-]CO: N; 361.4
CC(=O)ONC[O-]: O; 361.8

O=C(O)CC(=O)OO:

O=C([O-])CC(=O)OO: O; 320.4
O=C(O)[CH-]C(=O)OO: C; 325.3
O=C(O)CC(=O)O[O-]: O; 335.6

O=CC1CCOC1:

O=C[C-]1CCOC1: C; 359.9